Proton affinities (computed, isolated molecules, 298.15 K, ±0.5 kcal/mol):

CCCNC(=O)OCC:

| ion formed | atom | proton affinity (kcal/mol) |
| --- | --- | --- |
| CCCNC(=[OH+])OCC | O | 211.2 |
| CCCNC(=O)[OH+]CC | O | 185.5 |

CCCNC(=O)OCC(=O)O:

| ion formed | atom | proton affinity (kcal/mol) |
| --- | --- | --- |
| CCCNC(=[OH+])OCC(=O)O | O | 212.0 |
| CCCNC(=O)[OH+]CC(=O)O | O | 186.9 |

CCCNC(=O)OCC(C)(C)C:

| ion formed | atom | proton affinity (kcal/mol) |
| --- | --- | --- |
| CCCNC(=[OH+])OCC(C)(C)C | O | 212.9 |
| CCCNC(=O)[OH+]CC(C)(C)C | O | 188.1 |

CCCNC(=O)OCC(C)=O:

| ion formed | atom | proton affinity (kcal/mol) |
| --- | --- | --- |
| CCCNC(=[OH+])OCC(C)=O | O | 215.3 |
| CCCNC(=O)[OH+]CC(C)=O | O | 193.3 |

CCCNC(=O)OCC(F)(F)F:

| ion formed | atom | proton affinity (kcal/mol) |
| --- | --- | --- |
| CCCNC(=[OH+])OCC(F)(F)F | O | 200.6 |

CCCNC(=O)OCCN:

| ion formed | atom | proton affinity (kcal/mol) |
| --- | --- | --- |
| CCCNC(=O)OCC[NH3+] | N | 232.3 |

CCCNC(=O)OCCl:

| ion formed | atom | proton affinity (kcal/mol) |
| --- | --- | --- |
| CCCNC(=[OH+])OCCl | O | 205.6 |

CCCNC(=O)OCF:

| ion formed | atom | proton affinity (kcal/mol) |
| --- | --- | --- |
| CCCNC(=[OH+])OCF | O | 203.5 |